Conformers (calculated, isolated molecules, atoms numbered as in the SMILES, hydrogens last, ±0.1 kcal/mol)

NN(C(=O)Nc1ccccc1)c1cnsn1:

conformer	shape	relative energy (kcal/mol)
1	H17-N1-N2-C3 -123°; N1-N2-C3-O4 180°; N2-C3-N5-C6 180°; C3-N5-C6-C7 1°; N1-N2-C12-C13 179°	0.00
2	H17-N1-N2-C3 -56°; N1-N2-C3-O4 0°; N2-C3-N5-C6 -180°; C3-N5-C6-C7 0°; N1-N2-C12-C13 -1°; hydrogen bond N5-H···N16 1.87 Å	0.73

NN(C(=O)Nc1ncncn1)c1snc2cc(Br)c(S)cc12:

conformer	shape	relative energy (kcal/mol)
1	H23-N1-N2-C3 -120°; N1-N2-C3-O4 -179°; N2-C3-N5-C6 -179°; C3-N5-C6-N7 -6°; N1-N2-C12-S13 177°	0.00
2	H23-N1-N2-C3 -39°; N1-N2-C3-O4 -19°; N2-C3-N5-C6 -47°; C3-N5-C6-N7 -3°; N1-N2-C12-S13 -32°	1.81
3	H23-N1-N2-C3 -139°; N1-N2-C3-O4 -166°; N2-C3-N5-C6 177°; C3-N5-C6-N7 -5°; N1-N2-C12-S13 22°	2.35
4	H23-N1-N2-C3 -80°; N1-N2-C3-O4 -152°; N2-C3-N5-C6 55°; C3-N5-C6-N7 157°; N1-N2-C12-S13 15°; hydrogen bond N1-H···N11 2.09 Å	2.52
5	H23-N1-N2-C3 -102°; N1-N2-C3-O4 165°; N2-C3-N5-C6 -177°; C3-N5-C6-N7 3°; N1-N2-C12-S13 -23°	2.99

NN(C(=O)O)[C@H](CCO)[C@@H](S)n1nnnc1OC(F)(F)F:

conformer	shape	relative energy (kcal/mol)
1	H22-N1-N2-C3 -73°; N1-N2-C3-O4 5°; N2-C3-O5-H24 -177°; N1-N2-C6-C7 65°; N2-C6-C7-C8 60°	0.00
2	H22-N1-N2-C3 -141°; N1-N2-C3-O4 -164°; N2-C3-O5-H24 -5°; N1-N2-C6-C7 53°; N2-C6-C7-C8 55°; hydrogen bond N1-H···O9 2.17 Å	0.83
3	H22-N1-N2-C3 118°; N1-N2-C3-O4 177°; N2-C3-O5-H24 3°; N1-N2-C6-C7 46°; N2-C6-C7-C8 174°; hydrogen bond N1-H···N13 2.12 Å	1.76
4	H22-N1-N2-C3 48°; N1-N2-C3-O4 -165°; N2-C3-O5-H24 178°; N1-N2-C6-C7 86°; N2-C6-C7-C8 133°; hydrogen bond O9-H···O4 2.07 Å	2.68
5	H22-N1-N2-C3 81°; N1-N2-C3-O4 -5°; N2-C3-O5-H24 -177°; N1-N2-C6-C7 71°; N2-C6-C7-C8 -175°	2.80

NN(C(=O)O)c1cnc2nn[nH]c2c1NO:

conformer	shape	relative energy (kcal/mol)
1	H17-N1-N2-C3 -10°; N1-N2-C3-O4 -7°; N2-C3-O5-H19 -180°; N1-N2-C6-C7 129°; C13-C14-N15-O16 -18°; hydrogen bond N1-H···O4 2.15 Å	0.00
2	H17-N1-N2-C3 -73°; N1-N2-C3-O4 -176°; N2-C3-O5-H19 -180°; N1-N2-C6-C7 45°; C13-C14-N15-O16 4°; hydrogen bond N15-H···O4 1.93 Å	0.24
3	H17-N1-N2-C3 36°; N1-N2-C3-O4 -179°; N2-C3-O5-H19 -178°; N1-N2-C6-C7 -128°; C13-C14-N15-O16 15°	2.25
4	H17-N1-N2-C3 103°; N1-N2-C3-O4 -7°; N2-C3-O5-H19 -179°; N1-N2-C6-C7 131°; C13-C14-N15-O16 -28°; hydrogen bond N1-H···O4 2.13 Å	2.67

NN(C(=O)O)c1cnnn1COC(F)(F)F:

conformer	shape	relative energy (kcal/mol)
1	H17-N1-N2-C3 -127°; N1-N2-C3-O4 -173°; N2-C3-O5-H19 -3°; N1-N2-C6-C7 -64°; N9-N10-C11-O12 124°	0.00
2	H17-N1-N2-C3 49°; N1-N2-C3-O4 1°; N2-C3-O5-H19 178°; N1-N2-C6-C7 -141°; N9-N10-C11-O12 -123°	0.24
3	H17-N1-N2-C3 -65°; N1-N2-C3-O4 -1°; N2-C3-O5-H19 178°; N1-N2-C6-C7 -128°; N9-N10-C11-O12 -107°	0.75
4	H17-N1-N2-C3 53°; N1-N2-C3-O4 -174°; N2-C3-O5-H19 -180°; N1-N2-C6-C7 150°; N9-N10-C11-O12 120°	1.17
5	H17-N1-N2-C3 -72°; N1-N2-C3-O4 -174°; N2-C3-O5-H19 180°; N1-N2-C6-C7 40°; N9-N10-C11-O12 -122°	1.32

NN(C(=O)c1ccc2cnccc2c1)[C@H]1CS[C@@H](F)C1:

conformer	shape	relative energy (kcal/mol)
1	H21-N1-N2-C3 -88°; N1-N2-C3-O4 2°; N2-C3-C5-C6 -46°; N1-N2-C15-C16 -64°	0.00
2	H21-N1-N2-C3 -116°; N1-N2-C3-O4 177°; N2-C3-C5-C6 137°; N1-N2-C15-C16 -24°	0.28
3	H21-N1-N2-C3 -36°; N1-N2-C3-O4 172°; N2-C3-C5-C6 -60°; N1-N2-C15-C16 -13°	0.44
4	H21-N1-N2-C3 -146°; N1-N2-C3-O4 -152°; N2-C3-C5-C6 39°; N1-N2-C15-C16 -142°	1.08